# Calculated electron affinities of radicals (isolated molecules, 298.15 K, from a machine-learned potential, ±0.5 kcal/mol)

| radical | anion | electron affinity (kcal/mol) |
| --- | --- | --- |
| O=C[C]1CCN(C2CC2)CC1 | O=C[C-]1CCN(C2CC2)CC1 | 39.0 |
| O=C[C]1CCN(CO)CC1 | O=C[C-]1CCN(CO)CC1 | 41.1 |
| O=C[C]1CCN(c2ccccc2)CC1 | O=C[C-]1CCN(c2ccccc2)CC1 | 42.8 |
| O=C[C]1CCN(Cl)CC1 | O=C[C-]1CCN(Cl)CC1 | 45.4 |
| O=C[C]1CCN(C=O)CC1 | O=C[C-]1CCN(C=O)CC1 | 47.3 |
| [O]CN1CCC(C=O)CC1 | O=CC1CCN(C[O-])CC1 | 53.3 |